## Conformers (calculated, isolated molecules, atoms numbered as in the SMILES, hydrogens last, machine-learned potential, ±0.004 eV)

### NC(=O)COC(=O)OCC(N)=O

conformer	shape	ΔE (eV)
1	H13-N1-C2-O3 -7°; N1-C2-C4-O5 -180°; C2-C4-O5-C6 68°; C4-O5-C6-O7 18°; O5-C6-O8-C9 176°; hydrogen bond N11-H···O3 2.13 Å	0.000
2	H13-N1-C2-O3 0°; N1-C2-C4-O5 2°; C2-C4-O5-C6 -179°; C4-O5-C6-O7 0°; O5-C6-O8-C9 -180°	0.062
3	H13-N1-C2-O3 -4°; N1-C2-C4-O5 7°; C2-C4-O5-C6 91°; C4-O5-C6-O7 2°; O5-C6-O8-C9 -180°	0.078
4	H13-N1-C2-O3 -4°; N1-C2-C4-O5 5°; C2-C4-O5-C6 93°; C4-O5-C6-O7 5°; O5-C6-O8-C9 -175°	0.096
5	H13-N1-C2-O3 -1°; N1-C2-C4-O5 5°; C2-C4-O5-C6 -178°; C4-O5-C6-O7 -1°; O5-C6-O8-C9 -174°	0.112

### CC(=O)N[C@@H](C)O

conformer	shape	ΔE (eV)
1	C1-C2-N4-C5 175°; C2-N4-C5-C6 -179°; N4-C5-O7-H16 63°; hydrogen bond O7-H···O3 2.17 Å	0.000
2	C1-C2-N4-C5 175°; C2-N4-C5-C6 -179°; N4-C5-O7-H16 63°; hydrogen bond O7-H···O3 2.18 Å	0.010
3	C1-C2-N4-C5 -174°; C2-N4-C5-C6 -75°; N4-C5-O7-H16 -59°; hydrogen bond O7-H···O3 2.06 Å	0.089
4	C1-C2-N4-C5 -10°; C2-N4-C5-C6 168°; N4-C5-O7-H16 -61°	0.192
5	C1-C2-N4-C5 175°; C2-N4-C5-C6 82°; N4-C5-O7-H16 -166°	0.203

### COC(=O)[C@@H]1CCO[C@@H]1O

conformer	shape	ΔE (eV)
1	C1-O2-C3-O4 3°; O2-C3-C5-C6 179°; O8-C9-O10-H20 60°	0.000
2	C1-O2-C3-O4 1°; O2-C3-C5-C6 -133°; O8-C9-O10-H20 -87°; hydrogen bond O10-H···O4 2.06 Å	0.036
3	C1-O2-C3-O4 -2°; O2-C3-C5-C6 6°; O8-C9-O10-H20 62°	0.042
4	C1-O2-C3-O4 -3°; O2-C3-C5-C6 32°; O8-C9-O10-H20 -66°	0.107